Calculated enthalpies of homolysis (gas phase, 298.15 K, some bonds left out, machine-learned potential, ±2 kJ/mol)

CC(=O)c1c[nH]c(C(C)=O)n1

| bond | radicals formed | enthalpy of homolysis (kJ/mol) |
| --- | --- | --- |
| C-H | CC(=O)c1[c][nH]c(C(C)=O)n1 + hydrogen atom, [H] | 509 |
| C-C | CC(=O)c1c[nH][c]n1 + acetyl radical, C[C]=O | 446 |
| C-C | acetyl radical, C[C]=O + CC(=O)c1n[c]c[nH]1 | 439 |
| N-H | CC(=O)C1=C[N]C(C(C)=O)=N1 + hydrogen atom, [H] | 435 |
| C-H | [CH2]C(=O)c1c[nH]c(C(C)=O)n1 + hydrogen atom, [H] | 401 |
| C-H | [CH2]C(=O)c1nc(C(C)=O)c[nH]1 + hydrogen atom, [H] | 400 |
| C-C | CC(=O)c1c[nH]c([C]=O)n1 + methyl radical, [CH3] | 380 |
| C-C | methyl radical, [CH3] + CC(=O)c1nc([C]=O)c[nH]1 | 369 |

OCC1(C=NO)CCSCN1

| bond | radicals formed | enthalpy of homolysis (kJ/mol) |
| --- | --- | --- |
| O-H | [O]CC1(C=NO)CCSCN1 + hydrogen atom, [H] | 441 |
| C-H | OCC1([C]=NO)CCSCN1 + hydrogen atom, [H] | 439 |
| C-H | OCC1(C=NO)[CH]CSCN1 + hydrogen atom, [H] | 419 |
| N-H | OCC1(C=NO)CCSC[N]1 + hydrogen atom, [H] | 403 |
| C-O | hydroxyl radical, [OH] + [CH2]C1(C=NO)CCSCN1 | 400 |
| C-H | OCC1(C=NO)C[CH]SCN1 + hydrogen atom, [H] | 393 |
| C-H | O[CH]C1(C=NO)CCSCN1 + hydrogen atom, [H] | 393 |
| C-H | OCC1(C=NO)CCS[CH]N1 + hydrogen atom, [H] | 382 |
| O-H | [O]N=CC1(CO)CCSCN1 + hydrogen atom, [H] | 353 |
| N-O | [N]=CC1(CO)CCSCN1 + hydroxyl radical, [OH] | 255 |

CCCC=CC(N)=O

| bond | radicals formed | enthalpy of homolysis (kJ/mol) |
| --- | --- | --- |
| N-H | CCCC=CC([NH])=O + hydrogen atom, [H] | 466 |
| C-H | CCCC=[C]C(N)=O + hydrogen atom, [H] | 462 |
| C-H | CCC[C]=CC(N)=O + hydrogen atom, [H] | 450 |
| C-C | [CH2]CC + [CH]=CC(N)=O | 425 |
| C-H | [CH2]CCC=CC(N)=O + hydrogen atom, [H] | 424 |
| C-C | [CH]=CCCC + N[C]=O | 418 |
| C-H | C[CH]CC=CC(N)=O + hydrogen atom, [H] | 415 |
| C-N | CCCC=C[C]=O + amino radical, [NH2] | 408 |
| C-C | methyl radical, [CH3] + [CH2]CC=CC(N)=O | 376 |
| C-H | CC[CH]C=CC(N)=O + hydrogen atom, [H] | 350 |
| C-C | ethyl radical, [CH2]C + [CH2]C=CC(N)=O | 304 |